**Calculated geometry and vibrations of O=C(C[C@H]1CO1)C[N+](=O)[O-], C5H7NO4 (isolated molecules, Å, at the energy minimum)**

17
O=C(C[C@H]1CO1)C[N+](=O)[O-]
H -2.4192 -0.7427 1.8296
H 0.7468 0.1125 2.1170
H 0.2370 -2.0310 0.8458
C 1.0606 0.5245 0.0634
H -0.6529 0.8745 1.3194
O 2.2575 0.4076 0.1118
C 0.3444 1.0268 -1.1813
C -1.8373 -1.5089 1.3333
C 0.1481 0.1423 1.2083
H -2.1272 -2.5323 1.5264
O 1.8022 2.3652 -2.3705
O -1.5114 -1.2251 -0.0317
H -0.1397 1.9779 -0.9747
N 1.3283 1.2458 -2.2672
H -0.3832 0.2908 -1.5143
C -0.4632 -1.2090 0.9427
O 1.6093 0.2813 -2.9580

Vibrational wavenumbers, cm⁻¹: 35, 45, 69, 87, 161, 175, 291, 353, 426, 466, 526, 592, 648, 767, 794, 859, 871, 935, 959, 975, 988, 1083, 1106, 1159, 1170, 1184, 1216, 1263, 1287, 1311, 1368, 1413, 1446, 1452, 1468, 1534, 1624, 1797, 3059, 3096, 3120, 3127, 3150, 3166, 3218
Zero-point energy: 3.462 eV
Entropy at 298.15 K (vibrations below 60 cm^-1 counted as 60): 417.6 J/(mol K)
Rotational constants (GHz): 2.901, 0.729, 0.658